Computed bond dissociation enthalpy by substituent (gas phase, 298.15 K, ±2 kJ/mol)

| substituent | molecule | product | bond dissociation enthalpy (kJ/mol) |
| --- | --- | --- | --- |
| cyclopropyl | CN(C)CC(O)CC1CC1 | CN(C)CC([O])CC1CC1 + [H] | 439 |
| nitro | CN(C)CC(O)C[N+](=O)[O-] | CN(C)CC([O])C[N+](=O)[O-] + [H] | 439 |
| benzyl | CN(C)CC(O)CCc1ccccc1 | CN(C)CC([O])CCc1ccccc1 + [H] | 441 |
| H | CC(O)CN(C)C | CC([O])CN(C)C + [H] | 442 |
| carbamoyl | CN(C)CC(O)CC(N)=O | CN(C)CC([O])CC(N)=O + [H] | 453 |